Calculated bond lengths and angles (gas phase, atoms numbered as in the SMILES, hydrogens last)

NC(=O)[C@@H]1CCCN1

bond: length (Å)
N1-C2: 1.348
C2=O3: 1.219
C2-C4: 1.529
C4-C5: 1.533
C5-C6: 1.525
C6-C7: 1.522
C7-N8: 1.476
N8-C4: 1.474

angle: value (degrees)
N1-C2-O3: 124.3
N1-C2-C4: 115.0
O3-C2-C4: 120.8
C2-C4-C5: 110.2
C2-C4-N8: 112.7
C5-C4-N8: 105.7
C4-C5-C6: 102.2
C5-C6-C7: 102.1
C6-C7-N8: 103.7
C7-N8-C4: 108.9

NC(=O)[C@@H]1CCCN[C@H]1C(F)(F)F

bond: length (Å)
N1-C2: 1.360
C2=O3: 1.215
C2-C4: 1.521
C4-C5: 1.532
C5-C6: 1.521
C6-C7: 1.516
C7-N8: 1.460
N8-C9: 1.453
C9-C10: 1.518
C10-F11: 1.337
C10-F12: 1.336
C10-F13: 1.341
C9-C4: 1.533

angle: value (degrees)
N1-C2-O3: 122.7
N1-C2-C4: 115.5
O3-C2-C4: 121.7
C2-C4-C5: 108.2
C2-C4-C9: 111.1
C5-C4-C9: 109.5
C4-C5-C6: 111.3
C5-C6-C7: 109.8
C6-C7-N8: 109.3
C7-N8-C9: 112.3
N8-C9-C10: 107.8
N8-C9-C4: 109.6
C10-C9-C4: 111.5
C9-C10-F11: 112.8

NC(=O)[C@@H]1CCCN[C@H]1S(N)(=O)=O

bond: length (Å)
N1-C2: 1.352
C2=O3: 1.224
C2-C4: 1.512
C4-C5: 1.537
C5-C6: 1.524
C6-C7: 1.519
C7-N8: 1.459
N8-C9: 1.447
C9-S10: 1.815
S10-N11: 1.629
S10=O12: 1.430
S10=O13: 1.428
C9-C4: 1.526

angle: value (degrees)
N1-C2-O3: 122.2
N1-C2-C4: 115.2
O3-C2-C4: 122.5
C2-C4-C5: 110.0
C2-C4-C9: 112.7
C5-C4-C9: 108.3
C4-C5-C6: 110.4
C5-C6-C7: 110.6
C6-C7-N8: 109.3
C7-N8-C9: 111.0
N8-C9-S10: 107.8
N8-C9-C4: 108.3
S10-C9-C4: 112.0
C9-S10-N11: 106.6

NC(=O)[C@@H]1CCCS[C@@H](CO)C1

bond: length (Å)
N1-C2: 1.360
C2=O3: 1.216
C2-C4: 1.520
C4-C5: 1.543
C5-C6: 1.529
C6-C7: 1.521
C7-S8: 1.809
S8-C9: 1.819
C9-C10: 1.522
C10-O11: 1.410
C9-C12: 1.523
C12-C4: 1.529

angle: value (degrees)
N1-C2-O3: 122.1
N1-C2-C4: 115.4
O3-C2-C4: 122.4
C2-C4-C5: 108.1
C2-C4-C12: 108.3
C5-C4-C12: 114.6
C4-C5-C6: 114.1
C5-C6-C7: 116.4
C6-C7-S8: 115.3
C7-S8-C9: 98.8
S8-C9-C10: 107.9
S8-C9-C12: 114.3
C10-C9-C12: 110.7
C9-C10-O11: 112.8